Geometry, computed (isolated molecules, Å, at the energy minimum)

16
C3H8N2O2S
C 1.096 1.727 -0.926
C -0.266 -1.623 0.844
S -0.500 1.526 -0.204
O -0.343 1.499 1.224
H -1.139 -1.376 1.451
H -1.081 -0.092 -1.807
N 0.545 -2.569 1.382
H 0.480 -2.748 2.365
O -1.408 2.459 -0.809
N -0.038 -1.102 -0.299
H 1.445 -2.695 0.953
C -0.992 -0.118 -0.722
H -1.992 -0.218 -0.284
H 1.477 2.675 -0.553
H 1.722 0.900 -0.606
H 0.993 1.754 -2.007
SMILES: CS(=O)(=O)C/N=C/N

16
C3H8N2O2S
H -0.023 0.803 -2.840
C 0.185 0.192 -1.967
H -0.512 1.577 2.538
H -0.924 1.746 0.800
C -0.932 1.087 1.663
O -0.015 -1.237 2.409
C -0.590 -1.024 -0.135
S 0.114 -0.294 1.338
N -0.811 -0.092 -1.211
O 1.422 0.209 0.994
H -1.537 -1.459 0.179
H 2.132 0.188 -2.494
H 1.835 -0.361 -0.919
H -1.933 0.722 1.871
H 0.111 -1.833 -0.373
N 1.479 -0.225 -1.854
SMILES: CS(=O)(=O)C/N=C\N

23
C8H10N2O2S
C -0.787 1.728 -3.284
S -0.206 -1.383 2.124
C -1.501 -0.329 -2.622
C -0.599 -0.370 -1.563
O -1.439 -1.532 2.838
H 2.048 -1.184 2.741
H -2.166 -1.165 -2.796
H -1.016 0.358 0.829
H -0.885 2.548 -3.982
N 1.132 0.604 0.960
H -0.541 -1.240 -0.923
H 2.268 1.052 -0.624
O 0.098 -2.259 1.027
N -1.613 0.695 -3.470
H -0.346 0.935 2.377
C 0.159 1.782 -2.270
C 0.247 0.719 -1.372
C -0.164 0.299 1.512
C 1.267 0.780 -0.296
H 1.168 -2.473 3.622
H 0.809 2.642 -2.177
H 0.933 -0.763 4.084
C 1.134 -1.446 3.264
SMILES: CS(=O)(=O)C/N=C\c1ccncc1

23
C7H13NOS
O 0.361 4.327 -0.186
H -0.359 -3.540 -0.847
C -0.795 -0.328 -1.289
H 0.908 -0.633 1.487
C -0.340 -1.347 -0.268
H -1.150 -1.551 0.433
H 0.778 -2.510 -1.740
H -1.008 3.635 2.367
H 0.009 -0.145 -2.013
S -0.843 3.488 0.020
H -1.522 2.027 1.758
H 0.382 2.006 -1.475
H 0.225 2.439 1.865
C 0.283 -2.665 -0.781
C -0.477 1.920 -0.799
C 0.974 -1.075 0.496
N -1.183 0.897 -0.604
H -1.669 -0.701 -1.826
H 0.932 -3.127 1.257
H 2.321 -2.871 0.188
C -0.779 2.819 1.687
C 1.292 -2.583 0.386
H 1.658 -0.482 -0.114
SMILES: C[S@@](=O)/C=N/CC1CCC1